Heats of reaction, computed (gas phase, 298.15 K, machine-learned potential, ±0.04 eV)

reaction: type; heat of reaction (eV); ΔG (eV)
CCc1cccc(C(=O)NCOC(C)=O)c1 + ClCl -> CCc1cc(Cl)cc(C(=O)NCOC(C)=O)c1 + Cl: chlorination of the aromatic ring; -1.262; -1.235
CCc1cccc(C(=O)NCOC(C)=O)c1 + O[N+](=O)[O-] -> CCc1cc(C(=O)NCOC(C)=O)cc([N+](=O)[O-])c1 + O: nitration of the aromatic ring with nitric acid; -1.303; -1.234
CCc1cccc(C(=O)NC[N+](=O)[O-])c1 + 3 [H][H] -> CCc1cccc(C(=O)NCN)c1 + 2 O: reduction of the nitro group with hydrogen; -4.608; -4.473
CCc1cccc(C(=O)NC[N+](=O)[O-])c1 + O -> CCc1cccc(C(=O)O)c1 + NC[N+](=O)[O-]: hydrolysis of the C(=O)-N bond; 0.143; 0.055
CCc1cccc(C(=O)NCc2ccccc2)c1 + ClCl -> CCc1cccc(C(=O)NCc2cccc(Cl)c2)c1 + Cl: chlorination of the aromatic ring; -1.283; -1.244
CCc1cccc(C(=O)NCc2ccccc2)c1 + ClCl -> CCc1cccc(C(=O)NC(Cl)c2ccccc2)c1 + Cl: chlorination of a saturated carbon; -1.286; -1.269
CN(C)CNC(=O)c1cccc(C#N)c1 + C -> C#N + Cc1cccc(C(=O)NCN(C)C)c1: exchange of groups with methane; 0.350; 0.304
CN(C)CNC(=O)c1cccc(C#N)c1 + ClCl -> CN(C)CNC(=O)c1cc(Cl)cc(C#N)c1 + Cl: chlorination of the aromatic ring; -1.203; -1.177
CN(C)CNC(=O)c1cccc(C(=O)O)c1 + CO -> COC(=O)c1cccc(C(=O)NCN(C)C)c1 + O: esterification with methanol; -0.239; -0.172
CN(C)CNC(=O)c1cccc(C(=O)O)c1 + O[N+](=O)[O-] -> CN(C)CNC(=O)c1cc(C(=O)O)cc([N+](=O)[O-])c1 + O: nitration of the aromatic ring with nitric acid; -1.242; -1.162
CN(C)CNC(=O)c1cccc(C(C)(C)C)c1 + O -> CC(C)(C)c1cccc(C(=O)O)c1 + CN(C)CN: hydrolysis of the C(=O)-N bond; 0.229; 0.144
CN(C)CNC(=O)c1cccc(C(C)(C)C)c1 + C -> CN(C)CNC=O + Cc1cccc(C(C)(C)C)c1: exchange of groups with methane; 0.417; 0.249
CN(C)CNC(=O)c1cccc(C(F)(F)F)c1 + O[N+](=O)[O-] -> CN(C)CNC(=O)c1cccc(C(F)(F)F)c1[N+](=O)[O-] + O: nitration of the aromatic ring with nitric acid; -0.841; -0.764
CN(C)CNC(=O)c1cccc(C(F)(F)F)c1 + C -> Cc1cccc(C(=O)NCN(C)C)c1 + FC(F)F: exchange of groups with methane; 0.209; 0.095
CN(C)CNC(=O)c1cccc(C(N)=O)c1 + O[N+](=O)[O-] -> CN(C)CNC(=O)c1cc(C(N)=O)ccc1[N+](=O)[O-] + O: nitration of the aromatic ring with nitric acid; -1.066; -1.002
CN(C)CNC(=O)c1cccc(C(N)=O)c1 + ClCl -> CN(C)C(Cl)NC(=O)c1cccc(C(N)=O)c1 + Cl: chlorination of a saturated carbon; -1.423; -1.404